Computed isomers (gas phase, 298.15 K, ±0.3 kcal/mol)

**C9H16N2O2**

| isomer | relative enthalpy (kcal/mol) |
| --- | --- |
| O/N=C\[C@@H]1CCC[C@@H](/C=N\O)CC1 | 0.9 |
| O/N=C\[C@@H]1CCC[C@@H](/C=N/O)CC1 | 0.5 |
| O/N=C/[C@@H]1CCC[C@@H](/C=N/O)CC1 | 0.1 |
| O/N=C/[C@@H]1CCC[C@H](/C=N/O)CC1 | 0.0 |

**C4H8N2O2**

| isomer | relative enthalpy (kcal/mol) |
| --- | --- |
| NCC/C(C=O)=N\O | 49.2 |
| CC(=O)NCCN=O | 47.5 |
| C/N=N/CC(=O)OC | 37.4 |
| CC(=O)N[C@@H]1O[C@H]1N | 18.7 |
| COC(=N)CC(N)=O | 0.0 |

**C18H34N4O2**

| isomer | relative enthalpy (kcal/mol) |
| --- | --- |
| CN[C@@]1(CNC(=O)C2CCCCCC2)CNC[C@H]2OCC[C@@]21CN | 7.4 |
| CN[C@@]1(CNC(=O)C2CCCCCC2)CNC[C@@H]2OCC[C@]21CN | 3.6 |
| CN[C@@]1(CNC(=O)C2CCCCCC2)CNC[C@@H]2OCC[C@@]21CN | 0.5 |
| CN[C@@]1(CNC(=O)C2CCCCCC2)CNC[C@H]2OCC[C@]21CN | 0.0 |

**C8H9NO4S**

| isomer | relative enthalpy (kcal/mol) |
| --- | --- |
| CS(=O)(=O)c1ccc(/C=N\O)cc1O | 2.7 |
| CS(=O)(=O)c1ccc(/C=N/O)cc1O | 0.0 |